# Calculated bonds broken and formed (isolated molecules, 298.15 K, bond dissociation enthalpies in kJ/mol, machine-learned potential, ±2 kJ/mol)

COC(=O)C(C)(C)CF + Cl (hydrogen chloride) → FCCl + COC(=O)C(C)C; broken C-C in COC(=O)C(C)(C)CF 342, Cl-H in Cl (hydrogen chloride) 431; formed C-Cl in FCCl 355, C-H in COC(=O)C(C)C 377; ΔH 773 - 732 = 41 kJ/mol

NC(N)c1ccccc1 + Cl (hydrogen chloride) → NC(N)(Cl)c1ccccc1 + [H][H] (hydrogen); broken C-H in NC(N)c1ccccc1 329, Cl-H in Cl (hydrogen chloride) 431; formed C-Cl in NC(N)(Cl)c1ccccc1 286, H-H in [H][H] (hydrogen) 435; ΔH 760 - 721 = 39 kJ/mol

C=CCNCC=C + S (hydrogen sulfide) → C=CS + C=CCNC; broken C-C in C=CCNCC=C 389, S-H in S (hydrogen sulfide) 380; formed C-S in C=CS 361, C-H in C=CCNC 388; ΔH 769 - 749 = 20 kJ/mol